**Conformers (calculated, gas phase, atoms numbered as in the SMILES, hydrogens last, ±0.1 kcal/mol)**

**CCOC(=O)NCOC**

{"conformer": "1", "shape": "C1-C2-O3-C4 -81°; C2-O3-C4-O5 -2°; O3-C4-N6-C7 -172°; C4-N6-C7-O8 98°; N6-C7-O8-C9 -69°", "energy_above_the_lowest_kcal_per_mol": 0.00}
{"conformer": "2", "shape": "C1-C2-O3-C4 82°; C2-O3-C4-O5 3°; O3-C4-N6-C7 -172°; C4-N6-C7-O8 98°; N6-C7-O8-C9 -70°", "energy_above_the_lowest_kcal_per_mol": 0.03}
{"conformer": "3", "shape": "C1-C2-O3-C4 177°; C2-O3-C4-O5 -1°; O3-C4-N6-C7 172°; C4-N6-C7-O8 -98°; N6-C7-O8-C9 69°", "energy_above_the_lowest_kcal_per_mol": 0.12}
{"conformer": "4", "shape": "C1-C2-O3-C4 82°; C2-O3-C4-O5 3°; O3-C4-N6-C7 19°; C4-N6-C7-O8 76°; N6-C7-O8-C9 -177°", "energy_above_the_lowest_kcal_per_mol": 2.79}
{"conformer": "5", "shape": "C1-C2-O3-C4 82°; C2-O3-C4-O5 1°; O3-C4-N6-C7 -19°; C4-N6-C7-O8 -76°; N6-C7-O8-C9 176°", "energy_above_the_lowest_kcal_per_mol": 2.85}

**CCOc1cnn[nH]1**

{"conformer": "1", "shape": "C1-C2-O3-C4 -179°; C2-O3-C4-C5 0°", "energy_above_the_lowest_kcal_per_mol": 0.00}
{"conformer": "2", "shape": "C1-C2-O3-C4 -78°; C2-O3-C4-C5 -4°", "energy_above_the_lowest_kcal_per_mol": 0.76}
{"conformer": "3", "shape": "C1-C2-O3-C4 -180°; C2-O3-C4-C5 -180°", "energy_above_the_lowest_kcal_per_mol": 3.05}

**CC[C@H]1CCC[C@](Cl)(P(C)C)[C@H]1S**

{"conformer": "1", "shape": "C1-C2-C3-C4 77°; C6-C7-P9-C10 151°; C7-C12-S13-H33 56°; C2 on C3 axial; Cl8 on C7 axial; P9 on C7 equatorial; S13 on C12 equatorial", "energy_above_the_lowest_kcal_per_mol": 0.00}
{"conformer": "2", "shape": "C1-C2-C3-C4 75°; C6-C7-P9-C10 33°; C7-C12-S13-H33 48°; C2 on C3 axial; Cl8 on C7 axial; P9 on C7 equatorial; S13 on C12 equatorial", "energy_above_the_lowest_kcal_per_mol": 1.04}
{"conformer": "3", "shape": "C1-C2-C3-C4 78°; C6-C7-P9-C10 151°; C7-C12-S13-H33 -155°; C2 on C3 axial; Cl8 on C7 axial; P9 on C7 equatorial; S13 on C12 equatorial", "energy_above_the_lowest_kcal_per_mol": 1.49}
{"conformer": "4", "shape": "C1-C2-C3-C4 176°; C6-C7-P9-C10 61°; C7-C12-S13-H33 -61°", "energy_above_the_lowest_kcal_per_mol": 3.28}
{"conformer": "5", "shape": "C1-C2-C3-C4 177°; C6-C7-P9-C10 163°; C7-C12-S13-H33 176°", "energy_above_the_lowest_kcal_per_mol": 3.76}

**CC[C@H]1CCC[C@@](Cl)(P(C)C)[C@@H]1S**

{"conformer": "1", "shape": "C1-C2-C3-C4 -69°; C6-C7-P9-C10 -50°; C7-C12-S13-H33 -63°; C2 on C3 equatorial; Cl8 on C7 axial; P9 on C7 equatorial; S13 on C12 equatorial", "energy_above_the_lowest_kcal_per_mol": 0.00}
{"conformer": "2", "shape": "C1-C2-C3-C4 60°; C6-C7-P9-C10 -49°; C7-C12-S13-H33 -60°; C2 on C3 equatorial; Cl8 on C7 axial; P9 on C7 equatorial; S13 on C12 equatorial", "energy_above_the_lowest_kcal_per_mol": 0.12}
{"conformer": "3", "shape": "C1-C2-C3-C4 61°; C6-C7-P9-C10 -32°; C7-C12-S13-H33 -47°; C2 on C3 equatorial; Cl8 on C7 axial; P9 on C7 equatorial; S13 on C12 equatorial", "energy_above_the_lowest_kcal_per_mol": 1.00}
{"conformer": "4", "shape": "C1-C2-C3-C4 59°; C6-C7-P9-C10 -49°; C7-C12-S13-H33 146°; C2 on C3 equatorial; Cl8 on C7 axial; P9 on C7 equatorial; S13 on C12 equatorial", "energy_above_the_lowest_kcal_per_mol": 1.27}
{"conformer": "5", "shape": "C1-C2-C3-C4 -69°; C6-C7-P9-C10 59°; C7-C12-S13-H33 32°; C2 on C3 equatorial; Cl8 on C7 axial; P9 on C7 equatorial; S13 on C12 equatorial", "energy_above_the_lowest_kcal_per_mol": 1.44}

**C#CC(=O)C(=O)CN**

{"conformer": "1", "shape": "C2-C3-C5-O6 -1°; C3-C5-C7-N8 -180°; C5-C7-N8-H12 -57°", "energy_above_the_lowest_kcal_per_mol": 0.00}
{"conformer": "2", "shape": "C2-C3-C5-O6 -2°; C3-C5-C7-N8 -168°; C5-C7-N8-H12 -36°", "energy_above_the_lowest_kcal_per_mol": 0.70}
{"conformer": "3", "shape": "C2-C3-C5-O6 -20°; C3-C5-C7-N8 -51°; C5-C7-N8-H12 83°", "energy_above_the_lowest_kcal_per_mol": 1.63}
{"conformer": "4", "shape": "C2-C3-C5-O6 128°; C3-C5-C7-N8 -42°; C5-C7-N8-H12 160°", "energy_above_the_lowest_kcal_per_mol": 4.40}

**N#Cc1ccc(/C=C/OC[SiH3])cc1**

{"conformer": "1", "shape": "C5-C6-C7-C8 19°; C7-C8-O9-C10 1°; C8-O9-C10-Si11 178°", "energy_above_the_lowest_kcal_per_mol": 0.00}
{"conformer": "2", "shape": "C5-C6-C7-C8 -160°; C7-C8-O9-C10 0°; C8-O9-C10-Si11 -81°", "energy_above_the_lowest_kcal_per_mol": 1.33}
{"conformer": "3", "shape": "C5-C6-C7-C8 -161°; C7-C8-O9-C10 -168°; C8-O9-C10-Si11 -175°", "energy_above_the_lowest_kcal_per_mol": 1.82}
{"conformer": "4", "shape": "C5-C6-C7-C8 -163°; C7-C8-O9-C10 -169°; C8-O9-C10-Si11 79°", "energy_above_the_lowest_kcal_per_mol": 2.57}